**Conformers, computed (isolated molecules, atoms numbered as in the SMILES, hydrogens last, ±0.4 kJ/mol)**

CC(C)(C)C[SiH2]CF

conformer,shape,ΔE (kJ/mol)
1,C1-C2-C5-Si6 61°; C2-C5-Si6-C7 180°; C5-Si6-C7-F8 -57°,0.0
2,C1-C2-C5-Si6 -70°; C2-C5-Si6-C7 -81°; C5-Si6-C7-F8 -46°,0.3

CC(C)(C)[SiH2]CB(O)O

conformer,shape,ΔE (kJ/mol)
1,C1-C2-Si5-C6 -173°; C2-Si5-C6-B7 -62°; Si5-C6-B7-O8 -68°; C6-B7-O8-H23 1°; C6-B7-O9-H24 -179°,0.0
2,C1-C2-Si5-C6 55°; C2-Si5-C6-B7 59°; Si5-C6-B7-O8 69°; C6-B7-O8-H23 -179°; C6-B7-O9-H24 -3°,2.9
3,C1-C2-Si5-C6 -58°; C2-Si5-C6-B7 -172°; Si5-C6-B7-O8 -83°; C6-B7-O8-H23 178°; C6-B7-O9-H24 -177°,12.8

CC(C)(C)[SiH2]Cc1ccccc1

conformer,shape,ΔE (kJ/mol)
1,C1-C2-Si5-C6 -170°; C2-Si5-C6-C7 -56°; Si5-C6-C7-C8 -68°,0.0
2,C1-C2-Si5-C6 -60°; C2-Si5-C6-C7 -180°; Si5-C6-C7-C8 -89°,2.0

CC(C)C[SiH2]C1CC1

conformer,shape,ΔE (kJ/mol)
1,C1-C2-C4-Si5 -67°; C2-C4-Si5-C6 -52°; C4-Si5-C6-C7 155°,0.0
2,C1-C2-C4-Si5 67°; C2-C4-Si5-C6 57°; C4-Si5-C6-C7 147°,1.1
3,C1-C2-C4-Si5 64°; C2-C4-Si5-C6 171°; C4-Si5-C6-C7 156°,1.3
4,C1-C2-C4-Si5 178°; C2-C4-Si5-C6 86°; C4-Si5-C6-C7 152°,1.8
5,C1-C2-C4-Si5 63°; C2-C4-Si5-C6 -180°; C4-Si5-C6-C7 -84°,4.6

CC(C)C[SiH2]CCO

conformer,shape,ΔE (kJ/mol)
1,C1-C2-C4-Si5 174°; C2-C4-Si5-C6 -49°; C4-Si5-C6-C7 -57°; Si5-C6-C7-O8 179°; C6-C7-O8-H24 179°,0.0
2,C1-C2-C4-Si5 -61°; C2-C4-Si5-C6 -48°; C4-Si5-C6-C7 -177°; Si5-C6-C7-O8 179°; C6-C7-O8-H24 180°,0.6
3,C1-C2-C4-Si5 60°; C2-C4-Si5-C6 49°; C4-Si5-C6-C7 177°; Si5-C6-C7-O8 -176°; C6-C7-O8-H24 -59°,0.9
4,C1-C2-C4-Si5 -59°; C2-C4-Si5-C6 88°; C4-Si5-C6-C7 81°; Si5-C6-C7-O8 -55°; C6-C7-O8-H24 178°,0.9
5,C1-C2-C4-Si5 -69°; C2-C4-Si5-C6 -177°; C4-Si5-C6-C7 178°; Si5-C6-C7-O8 180°; C6-C7-O8-H24 180°,1.8

CC(C)C[SiH2]CF

conformer,shape,ΔE (kJ/mol)
1,C1-C2-C4-Si5 -63°; C2-C4-Si5-C6 -46°; C4-Si5-C6-F7 -51°,0.0
2,C1-C2-C4-Si5 -170°; C2-C4-Si5-C6 177°; C4-Si5-C6-F7 60°,1.9
3,C1-C2-C4-Si5 -72°; C2-C4-Si5-C6 71°; C4-Si5-C6-F7 48°,3.5
4,C1-C2-C4-Si5 -72°; C2-C4-Si5-C6 -82°; C4-Si5-C6-F7 -47°,4.2
5,C1-C2-C4-Si5 -62°; C2-C4-Si5-C6 -180°; C4-Si5-C6-F7 -180°,6.4